A distorted molecule, computed positions (Å), displacements from the relaxed shape (Å), forces (eV/Å, ±0.009) and work on the way back, half of force times distance (eV). Atoms in the order of the SMILES, hydrogens last

# COCCOCOC(C)=O

Positions:
C1 0.748 3.032 -1.883
O2 -0.408 2.184 -1.366
C3 0.053 0.965 -1.378
C4 -1.168 0.142 -0.798
O5 -1.480 0.484 0.456
C6 -0.541 0.170 1.413
O7 -0.503 -1.169 1.733
C8 0.220 -2.003 1.350
C9 0.281 -3.359 1.619
O10 1.309 -1.382 0.612
H11 0.740 4.011 -1.885
H12 1.674 3.101 -1.262
H13 1.103 2.708 -3.115
H14 0.341 0.456 -2.312
H15 0.981 0.733 -0.646
H16 -0.844 -0.858 -0.836
H17 -2.119 0.338 -1.355
H18 -0.991 0.773 2.412
H19 0.437 0.529 1.342
H20 0.146 -3.635 2.892
H21 1.002 -3.946 1.305
H22 -0.741 -3.740 1.277

Displacements:
C1 -0.034 -0.014 0.032
O2 -0.114 -0.119 0.026
C3 0.030 0.031 -0.064
C4 -0.013 -0.041 -0.053
O5 0.031 -0.077 -0.123
C6 0.063 -0.060 -0.147
O7 0.103 0.017 -0.093
C8 -0.182 -0.088 0.045
C9 0.027 0.001 -0.057
O10 0.019 0.076 -0.019
H11 0.264 -0.077 0.056
H12 0.001 0.155 0.026
H13 0.071 -0.011 -0.186
H14 0.113 -0.072 0.002
H15 0.056 -0.044 0.067
H16 0.108 0.031 -0.040
H17 -0.080 -0.060 -0.014
H18 -0.036 0.082 -0.064
H19 0.022 0.002 0.019
H20 -0.088 -0.176 0.134
H21 -0.077 -0.020 0.046
H22 -0.048 -0.005 -0.017

Forces:
C1 1.512 -5.241 -2.552
O2 2.763 6.447 -1.939
C3 0.558 -5.936 2.860
C4 1.006 0.631 -3.446
O5 0.017 0.513 3.332
C6 -2.721 3.923 3.668
O7 -9.020 2.855 4.993
C8 14.226 2.617 -7.846
C9 -6.979 -2.086 5.946
O10 -4.069 -4.273 2.438
H11 -2.623 5.184 -0.475
H12 -0.392 -2.106 0.083
H13 -1.198 0.603 3.869
H14 -0.148 0.731 -0.334
H15 -1.791 0.709 -1.468
H16 -0.035 -1.702 -0.384
H17 1.109 -0.336 -0.082
H18 1.098 -2.047 -2.428
H19 1.367 0.395 -1.034
H20 0.449 1.170 -3.515
H21 3.650 -1.994 -1.942
H22 1.220 -0.059 0.258

Work:
C1 0.030
O2 0.566
C3 0.175
C4 -0.072
O5 0.224
C6 0.473
O7 0.672
C8 1.586
C9 0.265
O10 0.224
H11 0.559
H12 0.162
H13 0.406
H14 0.035
H15 0.115
H16 0.021
H17 0.034
H18 0.026
H19 -0.006
H20 0.358
H21 0.165
H22 0.031

Sum of the work: 6.051 eV. Energy above the relaxed shape: 6.630 eV